Isomers, calculated (gas phase, 298.15 K)

**C13H10F3NO (±1.2 kJ/mol)**

isomer: relative enthalpy (kJ/mol)
FC(F)(F)c1ccc([C@H]2N[C@@H]2c2ccco2)cc1: 0.0
FC(F)(F)c1ccc([C@H]2N[C@H]2c2ccco2)cc1: 13.7

**C14H28ClN4O3PS (±1.4 kJ/mol)**

CC(=O)N[C@]1(C)S[C@@H](N(C)C)[C@H](CN)[C@](Cl)(NP(C)C)[C@H]1C(=O)O: 0.0
CC(=O)N[C@]1(C)S[C@H](N(C)C)[C@H](CN)[C@@](Cl)(NP(C)C)[C@H]1C(=O)O: 16.8
CC(=O)N[C@]1(C)S[C@H](N(C)C)[C@@H](CN)[C@](Cl)(NP(C)C)[C@@H]1C(=O)O: 17.8
CC(=O)N[C@]1(C)S[C@H](N(C)C)[C@H](CN)[C@@](Cl)(NP(C)C)[C@@H]1C(=O)O: 36.0

**C10H11NS (±2 kJ/mol)**

CSCCc1ccc(C#N)cc1: 0.0
S[C@H]1C[C@@H]1/C=C/c1ccncc1: 123.2
C=CS[C@H](C=C)c1ccncc1: 127.2

**C5H9F3O2 (±1.9 kJ/mol)**

CC[C@H](O)[C@@H](O)C(F)(F)F: 0.0
COCCOCC(F)(F)F: 111.9

**C7H6N2O3 (±0.9 kJ/mol)**

O=C(O)c1cccnc1/C=N\O: 0.0
O=C(O)c1cccnc1/C=N/O: 0.9

**C8H10O6 (±1 kJ/mol)**

COC(=O)C(=O)/C=C/[C@H](O)CC(=O)O: 0.0
COC(=O)C(=O)/C=C\[C@H](O)CC(=O)O: 2.5

**C8H12O4 (±2 kJ/mol)**

C=C(CO/C=C\CO)OC(C)=O: 0.0
C=C(CO/C=C/COC)C(=O)O: 9.0
C=C(CO)CO/C=C\OC(C)=O: 9.6
C=C(CO/C=C\OC)CC(=O)O: 16.0
C=C(CO/C=C\OC(C)=O)OC: 33.1

**C5H10O2S (±0.8 kJ/mol)**

CSC/C=C/COO: 0.0
CSC/C=C\COO: 1.8